Geometry, computed (gas phase, Å, at the energy minimum):

31
C12H18O
C 2.2174 -0.0025 -1.2306
H -0.8490 2.6404 -1.6755
C 1.1877 0.8521 -1.2266
H 3.1761 0.3380 -0.8617
C -1.6560 0.8711 2.7333
C -0.1741 0.5306 -1.6872
H 1.1508 -2.9419 1.3135
H 2.2334 -1.5434 1.0784
H -0.4354 1.9921 0.6919
H -3.2363 0.9046 1.2205
C 1.2782 -2.2474 -0.7050
H 1.6411 -1.5170 -2.6627
H 3.1099 -1.8765 -1.7451
H -2.1161 -0.0607 -0.8546
C -1.1790 1.6354 -1.9030
C 2.1131 -1.4383 -1.6846
C -1.3539 0.7016 -0.7448
H 2.7477 -3.1403 0.5536
H -2.2485 0.2855 3.4320
C -2.3800 1.5069 1.5261
C -1.1436 1.1615 0.6618
H -2.6834 2.5496 1.5936
H -1.8477 1.5553 -2.7465
C -0.7573 0.1130 1.7319
H 1.3602 1.8560 -0.8555
O 0.1807 -2.6652 -1.0019
H -1.0865 1.6162 3.2870
C 1.8822 -2.4839 0.6551
H -0.2547 -0.3274 -2.3393
H 0.2986 -0.0038 1.9696
H -1.1755 -0.8615 1.4762

Structure: CC(=O)C/C=C\[C@@H]1C[C@@H]1C1CCC1